Electron affinities of radicals (calculated, gas phase, 298.15 K, ±0.019 eV)

{"radical": "CCCC([NH])CN", "anion": "CCCC([NH-])CN", "electron_affinity_ev": 1.149}
{"radical": "CCCC(N)C[NH]", "anion": "CCCC(N)C[NH-]", "electron_affinity_ev": 0.952}
{"radical": "CCCC([NH])CN(C)C", "anion": "CCCC([NH-])CN(C)C", "electron_affinity_ev": 0.915}
{"radical": "CCCC(N)C[S]", "anion": "CCCC(N)C[S-]", "electron_affinity_ev": 2.228}